## Isomers (computed, gas phase, 298.15 K, machine-learned potential, ±0.2 kcal/mol)

### C12H19N5O3S2

{"isomer": "CCOc1nc(OC)c(/N=N/[C@@H]2C[C@H](SC)NCS2)nc1O", "relative_enthalpy_kcal_per_mol": 1.4}
{"isomer": "CCOc1nc(OC)c(/N=N/[C@@H]2C[C@@H](SC)NCS2)nc1O", "relative_enthalpy_kcal_per_mol": 0.0}

### C9H14O2

{"isomer": "C=CO[C@@H](/C=C\\[C@@H]1CO1)CC", "relative_enthalpy_kcal_per_mol": 1.7}
{"isomer": "C=CO[C@@H](/C=C\\[C@H]1CO1)CC", "relative_enthalpy_kcal_per_mol": 1.4}
{"isomer": "C=CO[C@@H](/C=C/[C@H]1CO1)CC", "relative_enthalpy_kcal_per_mol": 0.0}
{"isomer": "C=CO[C@@H](/C=C/[C@@H]1CO1)CC", "relative_enthalpy_kcal_per_mol": 0.0}

### C7H8O4S

{"isomer": "C=C/C=C(/C=O)C(=O)S(C)(=O)=O", "relative_enthalpy_kcal_per_mol": 1.8}
{"isomer": "C=C/C=C(\\C=O)C(=O)S(C)(=O)=O", "relative_enthalpy_kcal_per_mol": 0.0}